Electron affinities of radicals (calculated, isolated molecules, 298.15 K, from a machine-learned potential, ±2 kJ/mol)

radical: anion | electron affinity (kJ/mol)
- [CH2]C(=O)Nc1nnsn1: [CH2-]C(=O)Nc1nnsn1 | 223.1
- CC(=O)[N]c1nnsn1: CC(=O)[N-]c1nnsn1 | 324.2
- COC1CSC(N[NH])C1: COC1CSC(N[NH-])C1 | 42.4
- [CH2]C(=O)CC(=O)NCF: [CH2-]C(=O)CC(=O)NCF | 260.9
- CC(=O)[CH]C(=O)NCF: CC(=O)[CH-]C(=O)NCF | 295.8
- CC(=O)CC(=O)[N]CF: CC(=O)CC(=O)[N-]CF | 336.6
- [CH2]C(=O)COCCN: [CH2-]C(=O)COCCN | 209.5
- CC(=O)[CH]OCCN: CC(=O)[CH-]OCCN | 160.1
- CC(=O)COCC[NH]: CC(=O)COCC[NH-] | 118.5
- COC(=O)C=CC=C[NH]: COC(=O)C=CC=C[NH-] | 217.5
- C1[N]CC2CSCC2N1: C1[N-]CC2CSCC2N1 | 129.0
- C1[N]C2CSCC2CN1: C1[N-]C2CSCC2CN1 | 135.8
- CP(C)BCB([O])O: CP(C)BCB([O-])O | 320.8
- O=C[C]1NCCS1: O=C[C-]1NCCS1 | 113.9
- [S]CC1CCCC2NC12: [S-]CC1CCCC2NC12 | 202.8
- SCC1CCCC2[N]C12: SCC1CCCC2[N-]C12 | 128.0